## Reaction thermochemistry, computed (gas phase, 298.15 K, ±3 kJ/mol)

reaction: type, ΔH (kJ/mol), Gibbs energy of reaction (kJ/mol)
C=Cc1c[nH]c(C(=O)OC)n1 + O[N+](=O)[O-] ⇌ C=Cc1nc(C(=O)OC)[nH]c1[N+](=O)[O-] + O: nitration of the aromatic ring with nitric acid, -112, -106
C=Cc1c[nH]c(C(=O)OC)n1 + C ⇌ C=C + COC(=O)c1nc(C)c[nH]1: exchange of groups with methane, 30, 25
C=Cc1c[nH]c(C(=O)OC)n1 + C ⇌ C=Cc1c[nH]c(C)n1 + COC=O: exchange of groups with methane, 31, 19
C=Cc1c[nH]c(C(=O)OC)n1 + O ⇌ C=Cc1c[nH]c(C(=O)O)n1 + CO: hydrolysis of the C(=O)-O bond, 13, 9
C=Cc1c[nH]c(C(=O)OC)n1 + Br ⇌ COC(=O)c1nc(CCBr)c[nH]1: addition of hydrogen bromide to the C=C bond, -64, -18
C=Cc1c[nH]c(C(=O)OC)n1 + ClCl ⇌ C=Cc1c[nH]c(C(=O)OCCl)n1 + Cl: chlorination of a saturated carbon, -116, -112
C=Cc1c[nH]c(C(=O)OC)n1 + C=CC=C ⇌ COC(=O)c1nc(C2CC=CCC2)c[nH]1: Diels-Alder reaction with 1,3-butadiene, -157, -96
C=Cc1c[nH]c(C(=O)OC)n1 + O ⇌ COC(=O)c1nc(CCO)c[nH]1: addition of water to the C=C bond, -38, 10